# Calculated geometry of C#C[C@@](N)(C#N)Cc1ccncc1, C10H9N3 (gas phase, Å, at the energy minimum)

Rotational constants (GHz): 1.736, 0.515, 0.453

22
C10H9N3
C 0.297 0.856 -0.670
H 1.324 1.206 -0.762
C -0.226 1.415 0.677
C 1.344 -1.416 -0.372
C 0.245 -0.643 -0.737
C -0.904 -2.706 -1.157
H 0.269 1.256 2.648
H 0.358 -0.160 1.829
H 2.092 -3.418 -0.148
H 0.223 5.121 0.682
H -0.294 1.297 -1.472
N -2.799 0.840 0.883
C -1.680 1.117 0.788
C -0.055 2.873 0.689
H -1.789 -3.245 -1.468
N 0.146 -3.454 -0.807
C -0.905 -1.316 -1.142
H 2.265 -0.947 -0.052
H -1.792 -0.774 -1.436
C 0.093 4.067 0.683
N 0.544 0.834 1.770
C 1.246 -2.802 -0.425